# Enthalpies of isomers of C10H19ClN4OS (calculated, isolated molecules, 298.15 K, ±1.1 kJ/mol)

isomer,enthalpy above the lowest of these (kJ/mol)
NC(=O)[C@@H]1CNCN[C@H]2NC[C@@](S)(Cl)C[C@@H]2C1,0
NC(=O)[C@@H]1CNCN[C@@H]2NC[C@](S)(Cl)C[C@H]2C1,15
NC(=O)[C@@H]1CNCN[C@@H]2NC[C@](S)(Cl)C[C@@H]2C1,12
NC(=O)[C@@H]1CNCN[C@@H]2NC[C@@](S)(Cl)C[C@@H]2C1,8